Vibrations (calculated, gas phase, harmonic):

CC(=O)N(C)c1c(OC(=O)O)c(NNP(C)C)nn1C, C10H18N5O4P

Vibrational wavenumbers, cm⁻¹: 26, 26, 36, 52, 59, 64, 74, 77, 97, 98, 111, 135, 151, 157, 163, 180, 196, 221, 239, 260, 268, 284, 303, 325, 339, 382, 410, 426, 438, 472, 495, 539, 553, 592, 624, 644, 654, 684, 687, 702, 716, 721, 780, 802, 811, 833, 860, 872, 898, 917, 964, 973, 988, 1017, 1061, 1061, 1121, 1132, 1154, 1166, 1172, 1216, 1232, 1308, 1313, 1324, 1345, 1374, 1397, 1409, 1420, 1430, 1447, 1453, 1460, 1469, 1474, 1478, 1484, 1490, 1493, 1495, 1511, 1525, 1527, 1568, 1595, 1668, 1755, 1836, 3026, 3034, 3042, 3054, 3056, 3113, 3115, 3120, 3122, 3127, 3136, 3142, 3162, 3171, 3173, 3509, 3530, 3819
Zero-point energy: 8.196 eV
Entropy at 298.15 K (vibrations below 60 cm^-1 counted as 60): 675.8 J/(mol K)
Rotational constants (GHz): 0.532, 0.204, 0.177

Clc1ccc(-c2ccccc2)nc1, C11H8ClN

Vibrational wavenumbers, cm⁻¹: 53, 58, 113, 176, 268, 275, 325, 407, 411, 430, 484, 490, 552, 624, 645, 683, 706, 748, 791, 792, 854, 861, 940, 948, 984, 993, 1009, 1017, 1030, 1040, 1067, 1102, 1140, 1153, 1174, 1201, 1247, 1293, 1323, 1333, 1355, 1400, 1480, 1501, 1538, 1600, 1625, 1633, 1652, 3181, 3184, 3188, 3197, 3204, 3208, 3215, 3218
Zero-point energy: 4.346 eV
Entropy at 298.15 K (vibrations below 60 cm^-1 counted as 60): 420.5 J/(mol K)
Rotational constants (GHz): 2.911, 0.308, 0.281

O[C@@H]1CC[C@@H](c2ccncc2)C1, C10H13NO

Vibrational wavenumbers, cm⁻¹: 34, 41, 98, 173, 212, 281, 293, 332, 386, 396, 420, 558, 566, 648, 680, 712, 762, 805, 827, 838, 883, 886, 934, 937, 954, 980, 1003, 1003, 1011, 1057, 1066, 1081, 1090, 1106, 1169, 1193, 1217, 1234, 1241, 1245, 1270, 1312, 1319, 1335, 1340, 1354, 1372, 1392, 1420, 1448, 1480, 1492, 1508, 1531, 1608, 1647, 3032, 3043, 3060, 3072, 3080, 3089, 3120, 3124, 3165, 3168, 3182, 3189, 3841
Zero-point energy: 5.849 eV
Entropy at 298.15 K (vibrations below 60 cm^-1 counted as 60): 420.5 J/(mol K)
Rotational constants (GHz): 2.632, 0.504, 0.471

O[C@@H]1CC[C@H](c2ccncc2)C1, C10H13NO

Vibrational wavenumbers, cm⁻¹: 47, 56, 110, 188, 229, 294, 306, 329, 387, 394, 418, 556, 561, 622, 677, 737, 764, 781, 832, 860, 867, 898, 928, 935, 975, 984, 1006, 1008, 1009, 1042, 1053, 1094, 1097, 1109, 1160, 1205, 1208, 1235, 1244, 1252, 1271, 1310, 1314, 1334, 1349, 1353, 1370, 1396, 1419, 1449, 1482, 1490, 1504, 1532, 1608, 1648, 3034, 3047, 3050, 3066, 3074, 3092, 3119, 3125, 3165, 3168, 3184, 3186, 3836
Zero-point energy: 5.854 eV
Entropy at 298.15 K (vibrations below 60 cm^-1 counted as 60): 417.7 J/(mol K)
Rotational constants (GHz): 2.226, 0.574, 0.513